Computed reaction enthalpies from bond strengths (isolated molecules, 298.15 K, bond dissociation enthalpies in kJ/mol, ±1.8 kJ/mol)

C#CCC1C=N1 + hydrogen fluoride, F → fluoromethylacetylene, C#CCF + C1=NC1
Broken: C-C in C#CCC1C=N1 344.9, F-H in hydrogen fluoride, F 570.3
Formed: C-F in fluoromethylacetylene, C#CCF 407.9, C-H in C1=NC1 431.9
ΔH = 915.2 - 839.8 = 75.4 kJ/mol